**Reaction enthalpies from bond strengths, computed (gas phase, 298.15 K, bond dissociation enthalpies in kJ/mol, ±2 kJ/mol)**

OC(O)C=Cc1ccco1 + C (methane) -> CC(O)C=Cc1ccco1 + O (water)
Broken: C-O in OC(O)C=Cc1ccco1 330.8, C-H in C (methane) 438.0
Formed: C-C in CC(O)C=Cc1ccco1 278.7, O-H in O (water) 496.4
ΔH = 768.8 - 775.1 = -6.3 kJ/mol

OCCC(O)C=CC(F)(F)F + OO (hydrogen peroxide) -> OC(O)C=CC(F)(F)F + OCCO (ethylene glycol)
Broken: C-C in OCCC(O)C=CC(F)(F)F 309.3, O-O in OO (hydrogen peroxide) 209.5
Formed: C-O in OC(O)C=CC(F)(F)F 347.5, C-O in OCCO (ethylene glycol) 400.5
ΔH = 518.8 - 748.0 = -229.2 kJ/mol

C#CC=CC(OC=C)SC + C (methane) -> C=COC(C=CC)SC + C#C (acetylene)
Broken: C-C in C#CC=CC(OC=C)SC 582.4, C-H in C (methane) 438.0
Formed: C-C in C=COC(C=CC)SC 429.0, C-H in C#C (acetylene) 557.2
ΔH = 1020.4 - 986.2 = 34.2 kJ/mol

C#CC=CC(OC=C)c1ccncc1 + Cl (hydrogen chloride) -> C#CC=CC(OC=C)c1ccnc(Cl)c1 + [H][H] (hydrogen)
Broken: C-H in C#CC=CC(OC=C)c1ccncc1 450.0, Cl-H in Cl (hydrogen chloride) 431.1
Formed: C-Cl in C#CC=CC(OC=C)c1ccnc(Cl)c1 385.1, H-H in [H][H] (hydrogen) 435.4
ΔH = 881.1 - 820.5 = 60.6 kJ/mol